Geometry and vibrations, computed (gas phase, Å, at the energy minimum):

C=C(C)C[P@@H][S@@](C)=O, C5H11OPS:

Vibrational wavenumbers, cm⁻¹: 48, 58, 109, 170, 180, 198, 230, 234, 309, 370, 381, 413, 422, 495, 660, 682, 729, 785, 822, 833, 912, 932, 955, 985, 1005, 1027, 1069, 1084, 1169, 1245, 1323, 1330, 1415, 1437, 1453, 1463, 1478, 1489, 1502, 1700, 2406, 3025, 3028, 3044, 3084, 3090, 3129, 3138, 3151, 3159, 3232
Zero-point energy: 95.2 kcal/mol
Entropy at 298.15 K (vibrations below 60 cm^-1 counted as 60): 426.2 J/(mol K)
Rotational constants (GHz): 2.130, 0.989, 0.874

19
C5H11OPS
C 1.664 0.752 -0.386
C -0.355 -2.204 -1.245
H -1.323 -2.140 -1.740
C -0.251 2.340 -0.471
H 2.123 1.245 -1.232
H 0.572 -0.188 1.770
S -0.633 -2.415 0.525
H 0.182 -3.090 -1.573
H 0.237 -1.310 -1.423
C 0.496 1.175 0.106
H -1.994 -0.850 2.145
H 2.176 -0.094 0.052
H 0.267 2.755 -1.332
C -0.132 0.493 1.287
H -0.368 3.126 0.277
P -1.638 -0.484 0.828
H -0.474 1.229 2.019
O 0.708 -2.386 1.173
H -1.256 2.043 -0.779

C=C(C)[P@@H]CB(O)O, C4H10BO2P:

Vibrational wavenumbers, cm⁻¹: 24, 35, 52, 143, 186, 220, 318, 344, 373, 426, 444, 520, 559, 626, 638, 698, 707, 782, 824, 848, 917, 954, 962, 1020, 1034, 1049, 1062, 1070, 1151, 1246, 1368, 1409, 1420, 1442, 1452, 1489, 1501, 1664, 2386, 3030, 3036, 3098, 3114, 3115, 3130, 3224, 3846, 3847
Zero-point energy: 89.8 kcal/mol
Entropy at 298.15 K (vibrations below 60 cm^-1 counted as 60): 416.3 J/(mol K)
Rotational constants (GHz): 2.256, 1.096, 1.020

18
C4H10BO2P
O 0.756 -2.017 1.678
H -0.444 1.837 -1.904
C -0.855 1.097 0.068
O 0.661 -2.630 -0.576
H -0.660 0.096 -1.822
P 0.809 1.077 0.818
H -2.918 1.159 0.521
C -1.019 1.045 -1.423
H -2.066 1.156 -1.702
H 1.368 2.132 0.059
C 1.599 -0.327 -0.088
H 0.946 -1.289 2.274
H -1.769 1.170 1.971
H 2.653 -0.311 0.207
B 0.981 -1.703 0.367
H 0.299 -3.425 -0.178
H 1.561 -0.211 -1.169
C -1.903 1.144 0.899

C=C(C)[P@@H]Cc1ccc(C#N)cc1, C11H12NP:

Vibrational wavenumbers, cm⁻¹: 39, 59, 60, 90, 115, 154, 174, 207, 276, 296, 340, 369, 409, 411, 449, 494, 548, 558, 616, 644, 657, 703, 720, 732, 765, 839, 852, 860, 876, 935, 955, 964, 973, 987, 1028, 1040, 1069, 1121, 1164, 1198, 1218, 1224, 1246, 1256, 1319, 1347, 1409, 1441, 1444, 1464, 1484, 1496, 1545, 1609, 1657, 1661, 2278, 2398, 3028, 3050, 3097, 3106, 3115, 3128, 3179, 3190, 3208, 3209, 3216
Zero-point energy: 124.0 kcal/mol
Entropy at 298.15 K (vibrations below 60 cm^-1 counted as 60): 479.2 J/(mol K)
Rotational constants (GHz): 1.435, 0.396, 0.361

25
C11H12NP
H 2.521 2.492 0.366
H -3.077 -2.342 0.113
C 0.478 -0.112 1.159
H 0.669 1.899 1.889
C -0.688 -0.447 2.031
C -2.243 -0.457 -0.365
H -0.701 0.798 -1.185
H -0.593 0.017 3.014
C 1.048 1.164 1.191
H 0.552 -2.040 0.223
H -1.719 0.001 -2.397
H -2.599 -2.091 -1.656
C 2.084 1.504 0.337
C 3.632 0.909 -1.469
H -0.759 -1.524 2.185
H -2.333 1.376 -1.468
H 2.397 -1.446 -1.312
C 2.015 -0.720 -0.610
P -2.353 0.092 1.376
C 0.982 -1.049 0.255
H -1.995 1.442 1.155
C 2.567 0.562 -0.574
C -2.661 -1.695 -0.649
N 4.492 1.189 -2.192
C -1.717 0.477 -1.416

C=C(C)[P@@H]Cc1ccncc1, C9H12NP:

Vibrational wavenumbers, cm⁻¹: 49, 60, 75, 99, 158, 205, 263, 294, 337, 370, 386, 460, 489, 565, 620, 668, 679, 703, 731, 765, 829, 850, 876, 882, 932, 955, 963, 978, 1002, 1008, 1028, 1069, 1090, 1101, 1156, 1221, 1239, 1246, 1261, 1276, 1368, 1409, 1441, 1446, 1463, 1484, 1496, 1530, 1607, 1644, 1661, 2400, 3028, 3049, 3097, 3105, 3115, 3127, 3168, 3171, 3186, 3195, 3215
Zero-point energy: 117.7 kcal/mol
Entropy at 298.15 K (vibrations below 60 cm^-1 counted as 60): 439.5 J/(mol K)
Rotational constants (GHz): 1.634, 0.685, 0.606

23
C9H12NP
H 0.943 -2.157 1.817
C -2.114 1.478 1.265
C 0.445 -1.937 0.872
C -0.234 1.256 -0.213
H -0.159 2.238 1.707
H 1.868 0.317 1.567
C -0.775 1.711 0.988
H -2.547 1.828 2.193
H -0.739 0.217 -2.031
C 1.430 -1.394 -0.122
H -3.102 -0.116 -1.376
N -2.944 0.829 0.441
H 1.156 -2.903 -1.574
H 1.584 2.390 -0.183
H 2.429 -1.623 -1.974
H -0.340 -1.210 1.084
C 1.216 1.422 -0.528
C 1.687 -2.004 -1.284
H 1.388 1.369 -1.603
C -2.423 0.404 -0.712
C -1.096 0.592 -1.082
P 2.342 0.148 0.245
H -0.015 -2.853 0.504

C=CCCP, C4H9P:

Vibrational wavenumbers, cm⁻¹: 85, 95, 196, 211, 320, 428, 614, 645, 726, 829, 854, 936, 949, 1000, 1024, 1056, 1114, 1120, 1226, 1246, 1312, 1325, 1348, 1459, 1465, 1492, 1692, 2398, 2405, 3027, 3040, 3070, 3093, 3138, 3147, 3236
Zero-point energy: 73.4 kcal/mol
Entropy at 298.15 K (vibrations below 60 cm^-1 counted as 60): 343.0 J/(mol K)
Rotational constants (GHz): 16.809, 1.396, 1.380

14
C4H9P
H 0.299 1.474 -1.207
C 1.308 -0.393 0.536
C -0.002 -0.413 -0.188
H 0.084 -1.022 -1.092
H 2.448 -0.761 2.272
C 1.482 -0.809 1.790
C -0.458 0.990 -0.586
H 0.658 -1.212 2.364
H -2.805 0.246 -0.667
H -1.787 0.063 -2.442
H -0.565 1.615 0.303
P -2.054 1.096 -1.513
H -0.762 -0.882 0.440
H 2.155 0.009 -0.010

C=CCC[P@@H][C@@H]1CO1, C6H11OP:

Vibrational wavenumbers, cm⁻¹: 41, 72, 84, 117, 178, 253, 309, 346, 401, 437, 623, 640, 672, 789, 821, 822, 900, 912, 935, 938, 955, 1013, 1024, 1054, 1082, 1099, 1163, 1174, 1211, 1230, 1276, 1313, 1324, 1355, 1362, 1459, 1467, 1490, 1526, 1693, 2406, 3026, 3042, 3075, 3097, 3110, 3136, 3145, 3146, 3205, 3234
Zero-point energy: 98.9 kcal/mol
Entropy at 298.15 K (vibrations below 60 cm^-1 counted as 60): 404.6 J/(mol K)
Rotational constants (GHz): 2.536, 1.114, 0.952

19
C6H11OP
P -0.783 -1.387 -0.029
C -1.454 0.187 -0.678
H -2.774 -0.717 -2.197
C 1.023 -1.148 -0.355
H 1.438 -2.145 -0.514
C 1.752 -0.469 0.808
H 2.823 -0.466 0.590
O -1.103 0.582 -2.016
H 0.417 2.405 2.267
C 1.293 0.937 1.032
C -2.456 0.215 -1.747
H -1.457 1.012 0.026
H 1.415 1.622 0.198
H 1.609 -1.048 1.723
H -3.166 1.031 -1.787
H -1.058 -2.122 -1.204
H 1.155 -0.586 -1.282
H 0.591 0.720 3.007
C 0.736 1.378 2.160